## Isomers, computed (gas phase, 298.15 K)

### C8H9ClN2 (±0.009 eV)

| isomer | enthalpy above the lowest of these (eV) |
| --- | --- |
| ClC[C@@H]1N[C@@H]1c1ccncc1 | 0.003 |
| ClC[C@@H]1N[C@H]1c1ccncc1 | 0.000 |

### C6H8ClNO3 (±0.02 eV)

| isomer | enthalpy above the lowest of these (eV) |
| --- | --- |
| C=C[C@@H](CCl)O/C=C/[N+](=O)[O-] | 4.498 |
| C=C[C@@H](O/C=C/CCl)[N+](=O)[O-] | 4.509 |
| NC(=O)/C=C/C(=O)OCCCl | 0.000 |
| C=CO[C@@H](/C=C/CCl)[N+](=O)[O-] | 4.479 |

### C8H19NSi (±0.02 eV)

| isomer | enthalpy above the lowest of these (eV) |
| --- | --- |
| C[Si](C)(C)[C@@H]1CCCCN1 | 0.000 |
| C[Si](C)(CN)C1CCCC1 | 0.244 |

### C6H12FNS (±0.018 eV)

| isomer | enthalpy above the lowest of these (eV) |
| --- | --- |
| CS[C@@H]1CCC[C@@H](F)N1 | 0.000 |
| CSN1CCC(F)CC1 | 0.570 |
| CN[C@@H]1CCS[C@@H](F)C1 | 0.370 |
| CSC[C@@]1(F)CCCN1 | 0.048 |
| CSC1CCN(F)CC1 | 2.001 |
| FCN1CCC[C@@H](S)C1 | 0.213 |